## Computed conformers (isolated molecules, atoms numbered as in the SMILES, hydrogens last, ±0.4 kJ/mol)

### CO[C@H]1CCC=C[C@@H]1c1ccncc1

| conformer | shape | relative energy (kJ/mol) |
| --- | --- | --- |
| 1 | C1-O2-C3-C4 83°; C7-C8-C9-C10 -38° | 0.00 |
| 2 | C1-O2-C3-C4 -52°; C7-C8-C9-C10 -45° | 10.59 |
| 3 | C1-O2-C3-C4 -72°; C7-C8-C9-C10 -111° | 14.95 |
| 4 | C1-O2-C3-C4 -77°; C7-C8-C9-C10 156° | 22.14 |

### C=CC[C@H]1CC[C@H]1C(C)(C)C

| conformer | shape | relative energy (kJ/mol) |
| --- | --- | --- |
| 1 | C1-C2-C3-C4 -118°; C2-C3-C4-C5 73°; C6-C7-C8-C9 173° | 0.00 |
| 2 | C1-C2-C3-C4 119°; C2-C3-C4-C5 74°; C6-C7-C8-C9 173° | 1.50 |
| 3 | C1-C2-C3-C4 117°; C2-C3-C4-C5 64°; C6-C7-C8-C9 172° | 5.33 |
| 4 | C1-C2-C3-C4 141°; C2-C3-C4-C5 173°; C6-C7-C8-C9 -65° | 6.41 |
| 5 | C1-C2-C3-C4 -119°; C2-C3-C4-C5 169°; C6-C7-C8-C9 -71° | 8.21 |

### O=CC[C@H](CCl)c1ccco1

| conformer | shape | relative energy (kJ/mol) |
| --- | --- | --- |
| 1 | O1-C2-C3-C4 -6°; C2-C3-C4-C5 -66°; C3-C4-C5-Cl6 -60°; C3-C4-C7-C8 9° | 0.00 |
| 2 | O1-C2-C3-C4 9°; C2-C3-C4-C5 -164°; C3-C4-C5-Cl6 64°; C3-C4-C7-C8 -110° | 1.46 |
| 3 | O1-C2-C3-C4 -3°; C2-C3-C4-C5 -71°; C3-C4-C5-Cl6 175°; C3-C4-C7-C8 -121° | 3.45 |
| 4 | O1-C2-C3-C4 9°; C2-C3-C4-C5 -166°; C3-C4-C5-Cl6 65°; C3-C4-C7-C8 15° | 4.03 |
| 5 | O1-C2-C3-C4 12°; C2-C3-C4-C5 -164°; C3-C4-C5-Cl6 175°; C3-C4-C7-C8 -115° | 5.79 |

### C=CCc1ccc(CCO)cc1

| conformer | shape | relative energy (kJ/mol) |
| --- | --- | --- |
| 1 | C1-C2-C3-C4 -1°; C2-C3-C4-C5 -88°; C6-C7-C8-C9 95°; C7-C8-C9-O10 -63°; C8-C9-O10-H24 57° | 0.00 |
| 2 | C1-C2-C3-C4 119°; C2-C3-C4-C5 123°; C6-C7-C8-C9 -93°; C7-C8-C9-O10 62°; C8-C9-O10-H24 -58° | 0.13 |
| 3 | C1-C2-C3-C4 119°; C2-C3-C4-C5 -62°; C6-C7-C8-C9 94°; C7-C8-C9-O10 -62°; C8-C9-O10-H24 58° | 0.32 |
| 4 | C1-C2-C3-C4 120°; C2-C3-C4-C5 -68°; C6-C7-C8-C9 -83°; C7-C8-C9-O10 -62°; C8-C9-O10-H24 59° | 0.33 |
| 5 | C1-C2-C3-C4 -121°; C2-C3-C4-C5 -99°; C6-C7-C8-C9 -81°; C7-C8-C9-O10 -62°; C8-C9-O10-H24 57° | 0.91 |

### CN(CO)[C@H]1Cc2cnsc2C[C@H]1C#Cc1ccsc1P(C)C

| conformer | shape | relative energy (kJ/mol) |
| --- | --- | --- |
| 1 | C1-N2-C3-O4 -68°; N2-C3-O4-H29 174°; C1-N2-C5-C6 168°; S19-C20-P21-C22 -100° | 0.00 |
| 2 | C1-N2-C3-O4 65°; N2-C3-O4-H29 79°; C1-N2-C5-C6 50°; S19-C20-P21-C22 -106° | 3.71 |
| 3 | C1-N2-C3-O4 -69°; N2-C3-O4-H29 74°; C1-N2-C5-C6 157°; S19-C20-P21-C22 3° | 6.73 |
| 4 | C1-N2-C3-O4 65°; N2-C3-O4-H29 79°; C1-N2-C5-C6 56°; S19-C20-P21-C22 129° | 7.02 |
| 5 | C1-N2-C3-O4 -68°; N2-C3-O4-H29 166°; C1-N2-C5-C6 -76°; S19-C20-P21-C22 -102° | 8.47 |

### CN(CO)[C@H]1Cc2cnsc2C[C@@H]1C#Cc1ccsc1P(C)C

| conformer | shape | relative energy (kJ/mol) |
| --- | --- | --- |
| 1 | C1-N2-C3-O4 76°; N2-C3-O4-H29 50°; C1-N2-C5-C6 -77°; S19-C20-P21-C22 2° | 0.00 |
| 2 | C1-N2-C3-O4 -67°; N2-C3-O4-H29 172°; C1-N2-C5-C6 161°; S19-C20-P21-C22 -128° | 5.70 |
| 3 | C1-N2-C3-O4 -156°; N2-C3-O4-H29 45°; C1-N2-C5-C6 -52°; S19-C20-P21-C22 -104° | 8.47 |
| 4 | C1-N2-C3-O4 -66°; N2-C3-O4-H29 166°; C1-N2-C5-C6 63°; S19-C20-P21-C22 -3° | 9.30 |
| 5 | C1-N2-C3-O4 70°; N2-C3-O4-H29 -78°; C1-N2-C5-C6 -28°; S19-C20-P21-C22 -128° | 10.95 |